## Computed tautomeric equilibria (isolated molecules, 298.15 K, from a machine-learned potential, ±3 kJ/mol)

tautomer A: tautomer B; ΔH (A to B) (kJ/mol); ΔG (A to B) (kJ/mol); B at equilibrium (%)
- CSc1ccc2c(OC(C)=O)c[nH]c2c1: C=C(O)Oc1c[nH]c2cc(SC)ccc12; 116.2; 117.1; <1